A distorted molecule, calculated positions (Å) and forces (eV/Å, ±0.009). Atoms in the order of the SMILES, hydrogens last

# COC(=O)/C=C\c1ccc(OC)cc1

Energy above the relaxed shape: 2.292 eV

26
positions, forces
C 3.848 -1.442 2.977 3.013 -3.283 -0.602
O 3.127 -2.144 1.975 2.652 -3.753 1.005
C 2.215 -1.539 1.355 -2.826 4.996 -0.754
O 1.998 -0.363 1.683 -0.558 -0.507 -0.758
C 1.497 -2.260 0.288 1.501 -1.465 1.461
C 0.463 -1.986 -0.497 -1.257 -0.527 -1.195
C -0.404 -0.813 -0.684 -1.631 -1.118 -2.447
C -1.426 -1.050 -1.650 -0.944 4.968 0.332
C -2.324 0.092 -2.102 6.184 -2.891 5.185
C -2.120 1.249 -1.396 -2.529 1.147 -1.428
O -3.034 2.245 -1.844 1.467 -0.696 1.140
C -2.896 3.482 -1.202 -1.207 0.663 1.718
C -1.181 1.408 -0.361 -3.561 6.191 -1.683
C -0.338 0.485 -0.148 6.254 -5.431 3.689
H 4.677 -2.161 3.362 -1.753 0.738 -0.660
H 4.426 -0.690 2.545 0.266 1.750 -0.613
H 3.254 -1.185 3.763 -1.613 1.066 1.829
H 1.849 -3.283 0.284 0.069 -0.149 -0.442
H 0.162 -2.885 -1.174 0.469 1.764 1.272
H -1.504 -1.954 -2.131 -0.229 -1.993 -0.920
H -3.047 -0.048 -2.752 -3.215 -0.444 -3.090
H -1.956 3.967 -1.404 0.725 -0.108 0.145
H -3.634 4.155 -1.656 -0.113 -0.356 0.322
H -3.083 3.415 -0.037 0.355 0.142 -2.251
H -1.038 2.431 0.073 -0.286 -1.228 -0.284
H 0.509 0.545 0.609 -1.232 0.525 -0.968